Reaction enthalpies from bond strengths (computed, isolated molecules, 298.15 K, bond dissociation enthalpies in kJ/mol, from a machine-learned potential, ±2 kJ/mol)

COc1cc(C=O)no1 + Cl -> O=Cc1cc(OCCl)on1 + [H][H]; broken C-H in COc1cc(C=O)no1 419.7, Cl-H in Cl 431.1; formed C-Cl in O=Cc1cc(OCCl)on1 346.4, H-H in [H][H] 435.4; ΔH 850.8 - 781.8 = 69.0 kJ/mol

COc1cc(Cl)no1 + C -> CCl + COc1ccno1; broken Cl-C in COc1cc(Cl)no1 408.2, C-H in C 438.0; formed Cl-C in CCl 349.7, C-H in COc1ccno1 485.0; ΔH 846.2 - 834.7 = 11.5 kJ/mol